## Geometry (calculated, isolated molecules, Å, at the energy minimum)

### C=C[C@@H](N/C=C/CC)C1CC1, C10H17N

Rotational constants (GHz): 1.779, 0.474, 0.410

28
C=C[C@@H](N/C=C/CC)C1CC1
C 2.599 -0.939 -1.382
C 1.761 -1.422 -0.468
C 1.058 -0.580 0.555
N -0.387 -0.774 0.456
C -1.014 -0.312 -0.704
C -2.223 0.255 -0.766
C -2.888 0.646 -2.049
C -3.215 2.137 -2.104
C 1.490 -0.960 1.947
C 2.720 -0.332 2.522
C 1.364 0.062 3.044
H 2.799 0.122 -1.451
H 3.106 -1.588 -2.082
H 1.554 -2.486 -0.417
H 1.338 0.471 0.389
H -0.853 -0.463 1.296
H -0.451 -0.499 -1.611
H -2.769 0.442 0.155
H -3.813 0.077 -2.176
H -2.241 0.376 -2.885
H -3.856 2.422 -1.269
H -2.305 2.732 -2.042
H -3.733 2.396 -3.027
H 1.291 -1.991 2.212
H 3.351 -0.937 3.155
H 3.245 0.381 1.903
H 1.081 -0.274 4.029
H 0.990 1.038 2.769

### C=C[C@@H](N/C=C\CC)C1CC1, C10H17N

Rotational constants (GHz): 1.650, 0.578, 0.459

28
C=C[C@@H](N/C=C\CC)C1CC1
C -0.962 3.122 0.640
C -0.986 2.099 -0.211
C 0.123 1.098 -0.340
N -0.408 -0.210 0.045
C 0.445 -1.313 0.018
C 0.422 -2.335 0.885
C -0.506 -2.430 2.059
C -1.865 -3.029 1.693
C 0.651 1.070 -1.754
C 1.535 2.197 -2.199
C 2.113 0.824 -2.005
H -0.119 3.277 1.301
H -1.777 3.828 0.700
H -1.839 1.945 -0.864
H 0.947 1.410 0.319
H -0.943 -0.149 0.900
H 1.128 -1.324 -0.819
H 1.083 -3.168 0.685
H -0.043 -3.036 2.839
H -0.657 -1.440 2.500
H -2.519 -3.089 2.563
H -2.359 -2.426 0.931
H -1.744 -4.034 1.288
H -0.047 0.674 -2.481
H 1.775 2.951 -1.463
H 1.422 2.565 -3.206
H 2.741 0.663 -1.141
H 2.390 0.259 -2.882

### CC(=O)N[C@@H]1CO[C@@H](C(=O)O)C1, C7H11NO4

Rotational constants (GHz): 2.537, 0.448, 0.418

23
CC(=O)N[C@@H]1CO[C@@H](C(=O)O)C1
C 0.061 0.808 -3.543
C -0.035 1.277 -2.114
O 0.149 2.436 -1.788
N -0.355 0.325 -1.195
C -0.583 0.686 0.191
C 0.719 0.999 0.913
O 1.260 -0.277 1.298
C 0.233 -1.266 1.277
C 0.170 -2.004 2.604
O -0.595 -2.907 2.795
O 1.015 -1.551 3.535
C -1.072 -0.524 0.975
H 0.097 -0.276 -3.632
H -0.805 1.180 -4.088
H 0.950 1.240 -3.992
H -0.577 -0.602 -1.507
H -1.265 1.533 0.237
H 0.522 1.600 1.803
H 1.440 1.506 0.281
H 0.464 -2.003 0.506
H 1.531 -0.847 3.109
H -1.788 -1.139 0.437
H -1.540 -0.193 1.901